# Calculated bond dissociation enthalpies of NC(=O)CC=CCS (gas phase, 298.15 K, ±0.5 kcal/mol)

bond: radicals formed, bond dissociation enthalpy (kcal/mol)
C-N: [NH2] (amino radical) + O=[C]CC=CCS, 98.8
C-C: N[C]=O + [CH2]C=CCS, 72.3
C-C: [CH2]C(N)=O + [CH]=CCS, 98.2
C-C: [CH]=CCC(N)=O + [CH2]S, 95.8
C-S: [CH2]C=CCC(N)=O + [SH] (sulfanyl radical), 60.2
N-H: [NH]C(=O)CC=CCS + [H] (hydrogen atom), 113.4
C-H: NC(=O)[CH]C=CCS + [H] (hydrogen atom), 81.6
C-H: NC(=O)C[C]=CCS + [H] (hydrogen atom), 108.8
C-H: NC(=O)CC=[C]CS + [H] (hydrogen atom), 109.3
C-H: NC(=O)CC=C[CH]S + [H] (hydrogen atom), 83.6
S-H: NC(=O)CC=CC[S] + [H] (hydrogen atom), 87.4